Calculated positions (Å) and forces (kcal/mol/Å, ±0.2), one bond to hydrogen stretched or pressed. Atoms in the order of the SMILES, hydrogens last

molecule                        bond     relaxed length (Å)  length (Å)  force on H, away from its neighbour (kcal/mol/Å)  energy above the relaxed shape (kcal/mol)
C#CC[C@H]1CCCC1=O               C7–H19   1.088               1.196       -61.5                                             3.7
C=C[C@H](OC/C=C\C=O)S(C)(=O)=O  C5–H19   1.091               0.960       146.8                                             8.5
C[C@H](CC(F)F)OC(=O)CB(O)O      O13–H24  0.966               1.256       -121.0                                            24.8

C#CC[C@H]1CCCC1=O

atom x y z Fx Fy Fz
C1 -3.097 1.810 -0.718 0.5 -0.2 0.4
C2 -2.153 1.554 -0.014 -0.7 0.3 -0.6
C3 -0.998 1.213 0.814 -0.3 -0.5 0.5
C4 -0.345 -0.090 0.373 0.5 0.3 -0.4
C5 0.281 -0.115 -1.019 0.2 -0.3 0.5
C6 1.271 -1.286 -0.945 -0.1 -1.7 0.8
C7 1.891 -1.150 0.446 16.0 -47.9 22.9
C8 0.806 -0.494 1.287 1.1 -2.5 0.4
O9 0.853 -0.295 2.475 -0.2 0.6 1.0
H10 -3.933 2.044 -1.330 0.1 0.0 0.2
H11 -0.265 2.020 0.762 0.2 0.3 0.0
H12 -1.298 1.125 1.859 0.0 0.2 -0.3
H13 -1.081 -0.899 0.441 -0.2 -0.3 0.0
H14 0.823 0.820 -1.189 0.0 0.3 -0.1
H15 -0.455 -0.222 -1.812 0.0 0.1 -0.2
H16 2.008 -1.267 -1.743 0.3 0.0 -0.3
H17 0.724 -2.227 -1.020 0.2 0.3 -0.2
H18 2.742 -0.465 0.434 1.1 -1.7 0.8
H19 2.261 -2.171 0.948 -18.7 52.8 -25.5

C=C[C@H](OC/C=C\C=O)S(C)(=O)=O

atom x y z Fx Fy Fz
C1 -2.181 2.095 0.737 -0.1 -0.3 0.0
C2 -2.047 0.900 1.307 -0.2 0.1 0.3
C3 -0.940 -0.049 0.976 0.8 -0.4 -0.6
O4 -0.106 0.452 -0.021 -2.5 1.7 -0.1
C5 1.266 0.066 0.124 -10.7 139.6 1.4
C6 1.997 0.663 -1.029 1.6 2.3 -1.0
C7 3.321 0.598 -1.236 -1.2 -0.3 -0.1
C8 4.240 -0.079 -0.312 1.1 0.1 -0.2
O9 3.885 -0.631 0.710 -0.4 -0.4 0.3
S10 -1.628 -1.649 0.447 0.3 0.0 0.2
C11 -2.517 -1.244 -1.023 0.4 0.6 0.1
O12 -2.555 -2.071 1.458 -0.2 0.0 0.0
O13 -0.527 -2.494 0.081 0.4 0.6 0.0
H14 -2.997 2.744 1.013 -0.3 0.3 0.1
H15 -1.476 2.441 -0.004 0.2 0.1 -0.1
H16 -2.749 0.544 2.049 0.1 0.1 -0.2
H17 -0.384 -0.323 1.882 -0.3 -0.1 -0.1
H18 1.656 0.439 1.075 0.0 2.5 -0.4
H19 1.348 -0.890 0.129 11.8 -146.3 0.5
H20 1.376 1.180 -1.749 -0.1 0.3 0.0
H21 3.751 1.060 -2.114 0.1 -0.1 -0.2
H22 5.306 -0.065 -0.593 -0.5 0.2 0.2
H23 -1.832 -0.772 -1.721 -0.2 -0.1 0.1
H24 -2.874 -2.193 -1.414 -0.2 -0.4 -0.1
H25 -3.345 -0.589 -0.772 -0.1 -0.1 -0.1

C[C@H](CC(F)F)OC(=O)CB(O)O

atom x y z Fx Fy Fz
C1 0.878 0.885 -1.785 0.4 -0.2 0.7
C2 -0.043 -0.265 -1.439 0.0 0.1 -1.8
C3 -1.395 -0.261 -2.132 0.2 -0.5 -0.1
C4 -2.254 0.941 -1.843 -0.6 0.6 0.1
F5 -1.782 2.041 -2.495 -0.1 -0.5 0.3
F6 -3.510 0.717 -2.317 0.7 0.0 0.2
O7 -0.333 -0.241 -0.017 4.4 -3.1 1.5
C8 0.575 -0.810 0.786 -10.7 6.0 8.2
O9 1.581 -1.346 0.373 11.1 -3.1 -3.7
C10 0.213 -0.711 2.233 -2.3 -0.4 -1.8
B11 1.456 -0.318 3.160 10.8 -5.9 -10.0
O12 1.279 0.288 4.366 -2.5 1.8 3.2
O13 2.721 -0.609 2.799 6.8 -50.6 -102.0
H14 1.835 0.750 -1.285 -0.2 0.2 -0.2
H15 1.050 0.912 -2.859 -0.1 -0.1 -0.2
H16 0.447 1.837 -1.486 0.0 0.1 0.0
H17 0.456 -1.209 -1.654 -0.2 0.2 -0.2
H18 -1.955 -1.140 -1.815 0.1 0.2 -0.1
H19 -1.253 -0.321 -3.211 0.0 0.1 -0.1
H20 -2.332 1.187 -0.786 0.0 0.1 -0.2
H21 -0.086 -1.719 2.543 0.4 0.3 0.0
H22 -0.652 -0.065 2.364 -0.4 -0.2 -1.1
H23 0.365 0.486 4.567 0.4 -0.1 -0.1
H24 2.741 -1.158 1.670 -18.1 55.1 107.4